## Vibrations of CS[C@@H]([SiH3])c1ccccc1, C8H12SSi, computed (isolated molecules, harmonic)

Harmonic vibrations (cm^-1): 37, 58, 92, 127, 144, 159, 192, 227, 290, 346, 410, 493, 520, 583, 626, 651, 710, 734, 744, 772, 834, 854, 857, 929, 936, 959, 963, 976, 986, 989, 1005, 1017, 1050, 1097, 1133, 1172, 1198, 1205, 1242, 1333, 1352, 1363, 1472, 1485, 1489, 1528, 1629, 1648, 2255, 2262, 2265, 3026, 3040, 3130, 3145, 3169, 3178, 3187, 3196, 3207
Zero-point energy: 453 kJ/mol
Entropy at 298.15 K (vibrations below 60 cm^-1 counted as 60): 443.7 J/(mol K)
Rotational constants (GHz): 1.406, 0.706, 0.582